Geometry (calculated, gas phase, Å, at the energy minimum)

32
C10H19N3
C 1.6146 -0.8458 -2.0005
H 2.1824 0.1239 2.5284
H 1.1239 1.2896 -1.8882
H 1.0526 2.2705 0.9298
N 0.1182 0.2365 2.6205
H 0.2905 -1.5551 1.5457
C -0.5594 -0.7578 -1.0773
H -1.5394 1.6152 1.0082
C -2.5760 0.1619 -0.2973
H -0.6399 -0.0070 -1.8835
H 2.7565 0.8929 -1.3771
H -0.5847 0.9467 2.7744
H 1.4626 -0.7194 -3.0780
C 1.7214 0.5554 -1.3442
H -1.1656 1.8041 -0.6972
H 0.2335 -2.3641 -2.0632
C 1.2655 0.4236 0.0961
C -1.9931 -1.1800 -0.8368
H 1.5416 1.6523 3.1379
H -3.1932 0.6456 -1.0521
H 2.5529 -1.3815 -1.8563
H 1.7909 -0.4714 0.4509
N 1.6427 1.4541 1.0541
H -2.0597 -1.9774 -0.0966
H -3.2120 -0.0113 0.5688
C -0.2191 0.0457 0.1774
H -2.5019 -1.5138 -1.7401
N 0.5261 -1.6613 -1.3977
C 1.4078 0.8792 2.3839
H -1.3511 -0.9608 1.7807
C -0.3310 -0.6572 1.5442
C -1.3575 1.0667 0.0849

Structure: C1C[C@@H]2NCC[C@H]3NCNC[C@]23C1

34
C11H20N2O
O 2.4298 -1.2971 -1.2536
H 1.5765 1.3940 -1.1758
H -1.2669 3.2340 0.6679
H 0.1875 1.0243 -2.1706
N -2.1701 0.8919 0.9025
C -1.4628 -1.4812 0.9438
H -1.6698 1.2208 -1.0661
H -0.7159 -1.5419 -1.0516
H -1.0534 -1.4049 1.9560
H 1.1956 -1.8390 1.1294
C 0.0622 0.2540 -0.1419
C -2.6070 -0.4923 0.7979
H 0.9288 -1.1761 -2.6503
H -3.3740 -0.6778 1.5496
H -3.0824 -0.6124 -0.1804
H -0.1538 3.0309 -0.6760
H -1.8085 -2.5088 0.8258
H 0.4056 2.5277 2.2157
C -0.5282 2.5626 0.2329
H 2.4881 -3.0638 -0.3039
C 1.6229 -0.5180 -2.1156
H 0.4869 0.2191 1.9939
C -0.3446 -1.2358 -0.0666
C -1.1618 1.2134 -0.0970
H 2.2878 -0.0791 -2.8598
C 0.8644 0.6031 -1.4193
C 1.7266 -2.4151 -0.7296
H 1.9156 0.4504 0.9988
C 0.6387 2.2369 1.1920
N 0.7494 -2.1447 0.2747
C 0.8625 0.7105 1.0936
H 1.2324 -2.9309 -1.5595
H 1.5363 2.7857 0.9122
H -1.7986 1.0596 1.8311

Structure: C1C[C@@H]2NCC[C@@H]3NCOCC[C@@]23C1

34
C11H20N2O
H 2.5332 1.0514 0.0099
H -0.8560 2.3616 1.4616
H -1.1617 -3.2530 -0.0207
O 0.2322 -2.6535 -1.2913
N -1.4394 1.5579 -1.0286
C 0.5353 0.2968 -0.2083
H 2.1374 -0.1891 1.1972
H 0.1128 -0.2861 -2.2389
C -0.1080 -2.9590 0.0355
C 1.3671 -1.8122 -1.4638
H 0.4728 -3.8113 0.4072
C -1.8346 -0.6152 -0.0244
C -0.4495 -0.5621 0.6179
H -2.5125 -1.1852 0.6157
H -0.5686 -0.0566 1.5815
H -3.3314 0.7766 -0.7125
C 1.7409 0.6703 0.6591
H -0.0367 -2.1408 1.8799
H 1.7654 0.2308 -1.9479
H 0.5120 2.1754 -1.2207
C 0.9405 -0.3544 -1.5296
H 1.8018 -2.1052 -2.4187
C 1.2485 1.7907 1.5938
C -2.3678 0.7975 -0.2043
C -0.1017 1.6761 -0.4648
H 2.1052 -1.9878 -0.6787
H -1.7868 -1.1112 -0.9938
H 2.0409 2.5061 1.8063
H 0.9342 1.3810 2.5536
H 0.2114 3.5065 0.6806
C 0.0533 2.4448 0.8666
H -1.8139 2.4731 -1.2377
H -2.5338 1.2440 0.7877
N 0.1577 -1.8579 0.9309

Structure: C1C[C@@H]2NCC[C@H]3NCOCC[C@@]23C1